Electron affinities of radicals, computed (isolated molecules, 298.15 K, from a machine-learned potential, ±0.5 kcal/mol)

radical: anion | electron affinity (kcal/mol)
- CSc1ncccc1C([NH])=O: CSc1ncccc1C([NH-])=O | 74.7
- CC(=O)[CH]C(C)(Oc1ccccc1N)c1nnc[nH]1: CC(=O)[CH-]C(C)(Oc1ccccc1N)c1nnc[nH]1 | 74.5
- CC(=O)CC(C)(Oc1ccccc1N)C1=NN=C[N]1: CC(=O)CC(C)(Oc1ccccc1N)c1nnc[n-]1 | 94.9
- O=NOCC(=O)[N]CCc1ccccc1: O=NOCC(=O)[N-]CCc1ccccc1 | 75.4
- C=C(C)C=C[C]([SiH3])C=O: C=C(C)C=C[C-]([SiH3])C=O | 55.8
- COC(=O)[N]C(=S)NN: COC(=O)[N-]C(=S)NN | 73.5
- COC(=O)NC(=S)[N]N: COC(=O)NC(=S)[N-]N | 59.3
- COC(=O)NC(=S)N[NH]: COC(=O)NC(=S)N[NH-] | 38.0